Bonds broken and formed (computed, isolated molecules, 298.15 K, bond dissociation enthalpies in kJ/mol, from a machine-learned potential, ±3 kJ/mol)

COCC(=O)c1cccc(C(=O)O)c1 + OO -> O=C(O)c1cccc(C(=O)O)c1 + COCO
Broken: C-C in COCC(=O)c1cccc(C(=O)O)c1 329.9, O-O in OO 209.5
Formed: C-O in O=C(O)c1cccc(C(=O)O)c1 459.8, C-O in COCO 408.7
ΔH = 539.4 - 868.5 = -329.1 kJ/mol

COCC(=O)c1cccc(C(=O)OC)c1 + ClCl -> COCC(=O)Cl + COC(=O)c1cccc(Cl)c1
Broken: C-C in COCC(=O)c1cccc(C(=O)OC)c1 406.1, Cl-Cl in ClCl 242.0
Formed: C-Cl in COCC(=O)Cl 351.4, C-Cl in COC(=O)c1cccc(Cl)c1 404.5
ΔH = 648.1 - 755.9 = -107.8 kJ/mol

COCC(=O)c1cccc(C(F)(F)F)c1 + Cl -> COCC(=O)Cl + FC(F)(F)c1ccccc1
Broken: C-C in COCC(=O)c1cccc(C(F)(F)F)c1 406.1, Cl-H in Cl 431.1
Formed: C-Cl in COCC(=O)Cl 351.4, C-H in FC(F)(F)c1ccccc1 474.0
ΔH = 837.2 - 825.4 = 11.8 kJ/mol